Bond dissociation enthalpies, computed (gas phase, 298.15 K, machine-learned potential, ±2 kJ/mol)

OB(O)c1c[nH]nn1

bond	radicals formed	bond dissociation enthalpy (kJ/mol)
N-H	OB(O)C1=C[N]N=N1 + [H]	460.5
O-H	[O]B(O)c1c[nH]nn1 + [H]	502.0
C-H	OB(O)c1[c][nH]nn1 + [H]	509.2
C-B	O[B]O + [c]1c[nH]nn1	544.7
B-O	[OH] + O[B]c1c[nH]nn1	639.8

OB(O)c1cccnn1

bond	radicals formed	bond dissociation enthalpy (kJ/mol)
C-H	OB(O)c1cc[c]nn1 + [H]	420.1
C-H	OB(O)c1c[c]cnn1 + [H]	430.6
C-B	O[B]O + [c]1cccnn1	456.2
C-H	OB(O)c1[c]ccnn1 + [H]	465.2
O-H	[O]B(O)c1cccnn1 + [H]	472.1
B-O	[OH] + O[B]c1cccnn1	613.6

OB(O)c1ccncc1

bond	radicals formed	bond dissociation enthalpy (kJ/mol)
C-H	OB(O)c1c[c]ncc1 + [H]	441.4
C-H	OB(O)c1[c]cncc1 + [H]	473.0
O-H	[O]B(O)c1ccncc1 + [H]	476.1
C-B	O[B]O + [c]1ccncc1	478.5
B-O	[OH] + O[B]c1ccncc1	616.0